Calculated enthalpies of isomers (isolated molecules, 298.15 K)

C7H10N2SSi (±2 kJ/mol):

isomer                       relative enthalpy (kJ/mol)
C#CC[Si](C)(C)c1nncs1        202.9
N#C[C@@](N)(C[SiH3])c1cccs1  145.8
C[Si](C)(C)c1nscc1C#N        5.9
[SiH3]NC(=S)Nc1ccccc1        0.0

C9H9NO3 (±2 kJ/mol):

isomer                   relative enthalpy (kJ/mol)
N#CC(O)(O)COc1ccccc1     103.0
CC(=O)Oc1cc(C(C)=O)ccn1  0.0

C7H12ClN (±0.8 kJ/mol):

isomer                     relative enthalpy (kJ/mol)
NC[C@@H]1C[C@@H]1/C=C\CCl  5.1
NC[C@@H]1C[C@H]1/C=C/CCl   3.3
NC[C@@H]1C[C@H]1/C=C\CCl   1.0
NC[C@@H]1C[C@@H]1/C=C/CCl  0.0

C12H18O2 (±1 kJ/mol):

isomer                         relative enthalpy (kJ/mol)
C=CC/C=C\CO[C@@H](C=C)CC(C)=O  5.9
C=CC/C=C/CO[C@@H](C=C)CC(C)=O  0.0

C17H24N4O3 (±1.4 kJ/mol):

isomer                                                             relative enthalpy (kJ/mol)
NC(=O)[C@@H]1C[C@H](NCc2ccncc2)CC[C@@H]2CC[C@@]2([N+](=O)[O-])C1   25.4
NC(=O)[C@@H]1C[C@@H](NCc2ccncc2)CC[C@@H]2CC[C@@]2([N+](=O)[O-])C1  8.9
NC(=O)[C@@H]1C[C@@H](NCc2ccncc2)CC[C@H]2CC[C@@]2([N+](=O)[O-])C1   6.2
NC(=O)[C@@H]1C[C@@H](NCc2ccncc2)CC[C@H]2CC[C@]2([N+](=O)[O-])C1    0.0

C6H13NO2 (±1.7 kJ/mol):

isomer                  relative enthalpy (kJ/mol)
CON1CCO[C@@H](C)C1      208.8
COC1CCN(O)CC1           186.1
CON1CCC(O)CC1           180.1
CC[C@@H]1CN(O)CCO1      172.7
OCC1CCN(O)CC1           150.6
CO[C@@H]1CN(C)CCO1      101.2
CC(=O)COCN(C)C          93.0
CN1CCO[C@@H](CO)C1      77.2
CCN1CCO[C@@H](O)C1      50.8
OCN1CCC(O)CC1           31.1
CO[C@@H]1CCC[C@H](O)N1  21.2
OC[C@@H]1CCC[C@H](O)N1  0.0